Computed geometry and vibrations of CO[C@@H](Cc1ccc(C(F)(F)F)cc1)OC(C)=O, C12H13F3O3 (isolated molecules, Å, at the energy minimum)

31
CO[C@@H](Cc1ccc(C(F)(F)F)cc1)OC(C)=O C12H13F3O3
C -1.033 -0.865 -0.215
H -1.604 -0.229 1.750
C -1.721 -0.056 0.688
O 1.418 -0.368 1.184
H 0.976 2.112 1.909
H 2.339 1.426 2.782
H -0.360 -2.253 1.281
F -4.654 2.455 -0.832
C -0.105 -1.944 0.268
H 4.015 -3.195 0.907
H -0.164 -2.820 -0.377
C -3.569 2.304 -1.600
H -2.139 0.557 -3.098
C 1.337 -1.481 0.275
C 2.117 0.721 0.786
H 2.628 2.648 1.514
H -3.095 1.574 0.947
C -2.018 0.387 -2.039
O 2.725 0.794 -0.249
H 3.826 -1.469 1.273
F -2.917 3.477 -1.578
H 1.669 -1.129 -0.704
O 2.121 -2.525 0.728
C -1.192 -0.632 -1.580
F -3.990 2.119 -2.855
C -2.554 0.960 0.241
C 3.514 -2.279 0.613
H 3.781 -2.022 -0.414
H -0.669 -1.255 -2.294
C 2.017 1.805 1.815
C -2.700 1.179 -1.124

Frequencies (harmonic, cm-1): 5, 20, 26, 38, 54, 65, 90, 116, 129, 170, 194, 201, 231, 242, 309, 344, 358, 405, 410, 418, 420, 494, 534, 563, 584, 606, 612, 644, 647, 650, 753, 772, 838, 844, 856, 863, 951, 975, 991, 1007, 1027, 1038, 1040, 1071, 1090, 1094, 1131, 1171, 1176, 1185, 1204, 1206, 1214, 1234, 1254, 1278, 1334, 1338, 1350, 1359, 1393, 1415, 1424, 1449, 1479, 1486, 1487, 1489, 1499, 1516, 1562, 1630, 1670, 1804, 3028, 3064, 3065, 3070, 3098, 3123, 3139, 3156, 3178, 3183, 3187, 3207, 3214
Zero-point energy: 623.5 kJ/mol
Entropy at 298.15 K (vibrations below 60 cm^-1 counted as 60): 574.6 J/(mol K)
Rotational constants (GHz): 0.858, 0.192, 0.178